## Calculated reaction energies (isolated molecules, 298.15 K, machine-learned potential, ±3 kJ/mol)

| reaction | heat of reaction (kJ/mol) |
| --- | --- |
| CC(=O)Nc1cnc(Cc2ccccc2)nc1 + O → CC(=O)O + Nc1cnc(Cc2ccccc2)nc1 | 3.9 |
| CC(=O)Nc1cnc(Cc2ccccc2)nc1 + C → CC + O=CNc1cnc(Cc2ccccc2)nc1 | 37.4 |
| CC(=O)Nc1cnc(Cl)nc1 + O[N+](=O)[O-] → CC(=O)Nc1cnc(Cl)nc1[N+](=O)[O-] + O | -110.5 |
| CC(=O)Nc1cnc(Cl)nc1 + ClCl → CC(=O)Nc1cnc(Cl)nc1Cl + Cl | -132.3 |
| CC(=O)Nc1cnc(F)nc1 + ClCl → CC(=O)Nc1cnc(F)nc1Cl + Cl | -131.6 |
| CC(=O)Nc1cnc(F)nc1 + ClCl → O=C(CCl)Nc1cnc(F)nc1 + Cl | -110.9 |